**Dissociation curves, calculated (isolated molecules, molecules kept rigid in the shapes that they have in contact, zero with the same shapes far apart, machine-learned potential, ±0.4 kJ/mol)**

**[F-] and C1CO1, F···H**

distance (Å)	interaction energy (kJ/mol)
1.31	-33
1.51	-60
1.71	-65
1.91	-62
2.11	-56
2.41	-45
2.71	-37
3.21	-26
3.71	-19
4.71	-11
5.71	-7
7.71	-4

**NC(=O)C(Cl)Cl and OC=O, O···H**

distance (Å)	interaction energy (kJ/mol)
1.29	-16
1.49	-62
1.69	-72
1.89	-67
2.09	-58
2.39	-43
2.69	-31
3.19	-18
3.69	-11
4.69	-5
5.69	-2
7.69	-1